## Calculated conformers of CC(C)(C)C/C=C/C(=O)CCN (isolated molecules, atoms numbered as in the SMILES, hydrogens last, from a machine-learned potential, ±0.1 kcal/mol)

conformer,shape,energy above the lowest (kcal/mol)
1,C1-C2-C5-C6 -179°; C2-C5-C6-C7 116°; C6-C7-C8-O9 -179°; C7-C8-C10-C11 -179°; C8-C10-C11-N12 67°,0.00
2,C1-C2-C5-C6 60°; C2-C5-C6-C7 -119°; C6-C7-C8-O9 0°; C7-C8-C10-C11 176°; C8-C10-C11-N12 -66°,0.19
3,C1-C2-C5-C6 59°; C2-C5-C6-C7 113°; C6-C7-C8-O9 0°; C7-C8-C10-C11 177°; C8-C10-C11-N12 -66°,0.20
4,C1-C2-C5-C6 -178°; C2-C5-C6-C7 -115°; C6-C7-C8-O9 179°; C7-C8-C10-C11 -177°; C8-C10-C11-N12 66°,0.77
5,C1-C2-C5-C6 61°; C2-C5-C6-C7 117°; C6-C7-C8-O9 0°; C7-C8-C10-C11 178°; C8-C10-C11-N12 -65°,0.95